Calculated heats of reaction (gas phase, 298.15 K, ±0.6 kcal/mol):

reaction: heat of reaction (kcal/mol) | Gibbs energy of reaction (kcal/mol)
- C=Cc1coc(C)n1 → C#Cc1coc(C)n1 + [H][H]: 44.1 | 35.1
- C#Cc1coc(CCl)n1 + Cl → C#Cc1coc(C)n1 + ClCl: 23.5 | 22.8
- CC(C)C + COCO → CC(C)COCO + C: -5.5 | -4.2
- CC(C)COC=O + [H][H] → CC(C)COCO: -2.9 | 5.6
- COC(=O)CCOC(C)=N + O → CC(=N)OCCC(=O)O + CO: 4.6 | 4.5
- CNC(=O)CCOC(C)=N + O → CC(=N)OCCC(=O)O + CN: 7.2 | 7.3
- [N-]=[N+]=CC(O)(O)CC(N)=O → [N-]=[N+]=CC(=O)CC(N)=O + O: -2.0 | -13.6
- CCC(=O)C=[N+]=[N-] + NC=O → [N-]=[N+]=CC(=O)CC(N)=O + C: -9.5 | -6.6